Conformers, calculated (isolated molecules, atoms numbered as in the SMILES, hydrogens last, ±0.4 kJ/mol):

CC(C)[C@H](C)N=O

conformer: shape | relative energy (kJ/mol)
1: C1-C2-C4-C5 -60°; C2-C4-N6-O7 -128° | 0.00
2: C1-C2-C4-C5 55°; C2-C4-N6-O7 126° | 1.52
3: C1-C2-C4-C5 179°; C2-C4-N6-O7 -128° | 3.08
4: C1-C2-C4-C5 -177°; C2-C4-N6-O7 25° | 5.40

O[C@H]1C[C@@H]1c1ccc(F)cc1

1: H12-O1-C2-C3 73°; C3-C4-C5-C6 146° | 0.00
2: H12-O1-C2-C3 75°; C3-C4-C5-C6 -140° | 1.64
3: H12-O1-C2-C3 75°; C3-C4-C5-C6 -129° | 1.83
4: H12-O1-C2-C3 -146°; C3-C4-C5-C6 -128° | 2.98

CP(C)/C=C/[C@H](O)CC#N

1: C1-P2-C4-C5 121°; C4-C5-C6-O7 -126°; C5-C6-O7-H20 54°; C5-C6-C8-C9 -62° | 0.00
2: C1-P2-C4-C5 -139°; C4-C5-C6-O7 -131°; C5-C6-O7-H20 53°; C5-C6-C8-C9 -64° | 1.09
3: C1-P2-C4-C5 -124°; C4-C5-C6-O7 -2°; C5-C6-O7-H20 -59°; C5-C6-C8-C9 65° | 1.62
4: C1-P2-C4-C5 137°; C4-C5-C6-O7 17°; C5-C6-O7-H20 49°; C5-C6-C8-C9 58° | 4.43

COC(=O)Oc1ncn(C(=O)Nc2csnc2F)n1

1: C1-O2-C3-O4 0°; O2-C3-O5-C6 -174°; C3-O5-C6-N7 79°; C8-N9-C10-O11 0°; N9-C10-N12-C13 180° | 0.00
2: C1-O2-C3-O4 -3°; O2-C3-O5-C6 -13°; C3-O5-C6-N7 -70°; C8-N9-C10-O11 1°; N9-C10-N12-C13 180° | 8.04
3: C1-O2-C3-O4 -3°; O2-C3-O5-C6 -13°; C3-O5-C6-N7 -72°; C8-N9-C10-O11 1°; N9-C10-N12-C13 -179° | 8.04
4: C1-O2-C3-O4 -179°; O2-C3-O5-C6 -176°; C3-O5-C6-N7 85°; C8-N9-C10-O11 1°; N9-C10-N12-C13 179° | 14.33